Isomers, calculated (isolated molecules, 298.15 K, machine-learned potential, ±0.01 eV):

C10H11NO2

isomer,ΔH relative to the lowest isomer listed (eV)
Cc1ccc([C@H]2NC(=O)[C@H]2O)cc1,0.000
Cc1ccc([C@H]2NC(=O)[C@@H]2O)cc1,0.004

C12H20S2

isomer,ΔH relative to the lowest isomer listed (eV)
C1CC[C@H]2C[C@@H]3SCSC[C@@H]3C[C@@H]2C1,0.000
C1CC[C@H]2C[C@H]3SCSC[C@H]3C[C@@H]2C1,0.208
C1CC[C@H]2C[C@@H]3SCSC[C@H]3C[C@@H]2C1,0.242
C1CC[C@@H]2C[C@H]3CSCS[C@H]3C[C@@H]2C1,0.285

C7H13NOS

isomer,ΔH relative to the lowest isomer listed (eV)
C1C[C@H]2CSCN[C@H]2CO1,0.000
C=CCCN(C=O)CSC,0.088
CC#C[C@H](CN)C[S@](C)=O,1.793